Conformers, computed (isolated molecules, atoms numbered as in the SMILES, hydrogens last, ±0.4 kJ/mol)

N#C[C@@H]1CS[C@@](/N=N/[C@@]2(C#N)CC[C@H]3CC[C@@H]32)(NO)C1:

conformer: shape | energy above the lowest (kJ/mol)
1: S5-C6-N7-N8 87°; N7-N8-C9-C10 -164°; S5-C6-N18-O19 -173°; C6-N18-O19-H35 -131° | 0.0
2: S5-C6-N7-N8 -119°; N7-N8-C9-C10 7°; S5-C6-N18-O19 170°; C6-N18-O19-H35 119° | 4.3
3: S5-C6-N7-N8 83°; N7-N8-C9-C10 -163°; S5-C6-N18-O19 53°; C6-N18-O19-H35 131° | 5.8
4: S5-C6-N7-N8 18°; N7-N8-C9-C10 -160°; S5-C6-N18-O19 -65°; C6-N18-O19-H35 108° | 10.5

N#C[C@@H]1CS[C@@](/N=N/[C@]2(C#N)CC[C@H]3CC[C@H]32)(NO)C1:

1: S5-C6-N7-N8 86°; N7-N8-C9-C10 -143°; S5-C6-N18-O19 -172°; C6-N18-O19-H35 -132° | 0.0
2: S5-C6-N7-N8 88°; N7-N8-C9-C10 2°; S5-C6-N18-O19 -172°; C6-N18-O19-H35 -128° | 9.3
3: S5-C6-N7-N8 8°; N7-N8-C9-C10 -1°; S5-C6-N18-O19 78°; C6-N18-O19-H35 -112° | 11.3
4: S5-C6-N7-N8 87°; N7-N8-C9-C10 168°; S5-C6-N18-O19 -173°; C6-N18-O19-H35 -131° | 15.6